Calculated enthalpies of homolysis (isolated molecules, 298.15 K, from a machine-learned potential, ±2 kJ/mol)

CC#Cc1cccc(C)c1

bond  radicals formed                            enthalpy of homolysis (kJ/mol)
C-C   [C]#CC + Cc1c[c]ccc1                       582.9
C-C   [CH3] (methyl radical) + [C]#Cc1cccc(C)c1  514.7
C-H   CC#Cc1[c]ccc(C)c1 + [H] (hydrogen atom)    477.1
C-H   CC#Cc1[c]c(C)ccc1 + [H] (hydrogen atom)    475.4
C-H   CC#Cc1cc[c]c(C)c1 + [H] (hydrogen atom)    472.0
C-H   CC#Cc1c[c]cc(C)c1 + [H] (hydrogen atom)    471.0
C-C   CC#Cc1c[c]ccc1 + [CH3] (methyl radical)    431.9
C-H   [CH2]c1cccc(C#CC)c1 + [H] (hydrogen atom)  375.5
C-H   [CH2]C#Cc1cccc(C)c1 + [H] (hydrogen atom)  369.1

CC(=O)NC(C)CCN

bond  radicals formed                            enthalpy of homolysis (kJ/mol)
N-H   CC(=O)[N]C(C)CCN + [H] (hydrogen atom)     451.0
C-H   [CH2]C(CCN)NC(C)=O + [H] (hydrogen atom)   430.5
N-H   CC(=O)NC(C)CC[NH] + [H] (hydrogen atom)    423.7
C-H   CC(=O)NC(C)[CH]CN + [H] (hydrogen atom)    421.9
C-N   C[C]=O (acetyl radical) + CC([NH])CCN      412.6
C-H   [CH2]C(=O)NC(C)CCN + [H] (hydrogen atom)   412.1
C-N   CC([NH])=O + C[CH]CCN                      410.3
C-H   C[C](CCN)NC(C)=O + [H] (hydrogen atom)     396.6
C-H   CC(=O)NC(C)C[CH]N + [H] (hydrogen atom)    383.5
C-C   [CH3] (methyl radical) + CC(CCN)N[C]=O     370.5
C-N   [CH2]CC(C)NC(C)=O + [NH2] (amino radical)  367.3
C-C   C[CH]NC(C)=O + [CH2]CN                     360.0
C-C   [CH2]C(C)NC(C)=O + [CH2]N                  355.6
C-C   CC(=O)N[CH]CCN + [CH3] (methyl radical)    346.2